## Geometry (computed, gas phase, Å, at the energy minimum)

### CC(=O)O[C@H](F)Cc1ccccc1, C10H11FO2

Rotational constants (GHz): 1.259, 0.495, 0.427

24
CC(=O)O[C@H](F)Cc1ccccc1
H 2.07 -1.85 -0.83
O -0.51 1.56 -0.88
C -0.99 -1.33 0.52
H -1.48 2.69 1.20
H -1.60 -1.96 2.48
C 0.04 -1.29 -0.42
H -1.95 -0.89 0.28
C 1.27 -1.87 -0.10
H -1.74 3.78 -0.15
C 1.47 -2.46 1.14
C -0.16 -0.61 -1.75
H 0.60 -2.96 3.04
H 0.40 -1.13 -2.53
H -0.52 4.18 1.07
C 0.44 -2.50 2.07
C -0.99 3.38 0.52
C -0.79 -1.93 1.76
C 0.04 2.66 -0.29
H 1.37 0.91 -1.38
O 1.19 2.97 -0.41
H -1.21 -0.60 -2.04
F 0.27 1.35 -2.98
H 2.43 -2.90 1.37
C 0.34 0.81 -1.71

### COCC/C(=N/O)c1ccco1, C8H11NO3

Rotational constants (GHz): 1.322, 0.589, 0.434

23
COCC/C(=N/O)c1ccco1
H 0.55 1.24 1.32
H -3.15 -2.04 1.73
H 3.31 -1.67 -0.16
H -1.02 3.30 -2.36
H 0.68 2.81 -2.54
O -0.04 2.86 -0.59
C 2.30 -1.92 0.11
C 0.25 -1.40 0.69
H 0.28 4.40 -1.86
H -0.51 -3.43 0.84
C -0.03 3.36 -1.91
H -1.17 1.62 1.43
H -1.40 1.37 -1.01
C -0.41 1.50 -0.57
C 0.31 -2.77 0.63
H 2.05 -4.08 0.11
C -0.42 1.05 0.88
O 1.48 -0.88 0.36
C 1.64 -3.10 0.25
N -1.97 -0.66 1.37
O -2.24 -2.03 1.44
C -0.77 -0.41 1.00
H 0.30 0.90 -1.15

### O=C(N[C@H]1CCNC1)c1cccc(/N=N/c2cnno2)c1, C13H14N6O2

Rotational constants (GHz): 0.580, 0.124, 0.105

35
O=C(N[C@H]1CCNC1)c1cccc(/N=N/c2cnno2)c1
N 2.53 1.48 3.84
H 0.73 -4.59 -0.66
H 2.30 0.49 3.87
C -0.40 -3.17 -1.80
H 3.25 1.06 1.90
C 2.68 1.82 2.43
H 3.21 2.77 2.35
H 0.93 1.83 5.18
O -3.20 1.16 -4.33
H 1.21 2.93 1.26
C 0.34 2.07 3.07
C 0.42 -3.56 -0.74
H 1.44 -2.91 1.04
H -0.38 2.89 3.00
O 1.28 -0.79 2.25
C -0.41 -0.90 -0.94
H -0.21 1.14 3.16
C 1.25 2.00 1.83
N -4.08 0.00 -5.94
N -1.65 -1.54 -2.99
H 1.59 3.26 4.39
N 0.86 0.96 0.88
C -0.81 -1.84 -1.89
H 0.62 1.24 -0.05
C 1.32 2.21 4.24
C -3.35 -0.85 -5.16
C -2.81 -0.10 -4.17
H -3.26 -1.90 -5.37
N -1.99 -0.33 -3.07
H -0.77 0.12 -1.04
N -4.02 1.18 -5.49
C 0.42 -1.29 0.10
H -0.74 -3.87 -2.55
C 0.82 -2.63 0.20
C 0.89 -0.36 1.18

### C=C[C@H](OC/C=C/N(C)C)C(F)F, C9H15F2NO

Rotational constants (GHz): 1.147, 0.379, 0.355

28
C=C[C@H](OC/C=C/N(C)C)C(F)F
F 0.95 -0.04 -4.06
H -2.64 -0.97 2.28
H 1.62 2.28 0.88
C 0.81 0.30 1.02
C -1.83 -1.55 2.71
H 0.42 -0.15 -1.48
H 1.72 -0.24 1.22
O 1.50 1.54 -0.97
H 0.11 -3.23 2.59
H 0.99 -1.78 3.11
C 1.64 0.57 -3.06
H 1.16 -2.38 1.45
C -0.40 -0.22 1.31
H -2.15 -2.58 2.79
H -0.05 2.12 0.30
H -2.60 1.72 -2.45
C 0.93 1.63 0.35
H -1.29 0.36 1.10
C 0.46 -2.25 2.27
H 2.08 1.49 -3.45
F 2.63 -0.27 -2.69
C 0.71 0.82 -1.89
H -1.93 0.16 -1.72
N -0.67 -1.46 1.84
C -0.51 1.59 -2.30
H -1.62 -1.17 3.71
C -1.75 1.14 -2.15
H -0.33 2.58 -2.71

### C=C[C@H](OC/C=C\N(C)C)C(F)F, C9H15F2NO

Rotational constants (GHz): 1.044, 0.482, 0.406

28
C=C[C@H](OC/C=C\N(C)C)C(F)F
F -1.90 -2.81 0.88
H 3.67 1.82 1.40
H 0.44 0.30 -2.70
C 1.04 1.59 0.32
H -3.41 -0.75 0.78
H 0.92 2.60 0.69
H -4.66 0.64 -0.78
H 2.87 -0.91 1.56
H -0.91 -0.45 0.43
C -3.64 0.35 -1.00
H -3.19 0.69 -1.92
H -0.19 2.15 -1.22
H 2.91 -0.42 -0.15
H -2.01 -2.85 -1.12
C -2.96 -0.41 -0.15
H 2.31 2.48 2.33
C -1.45 -2.36 -0.32
H 0.95 -0.71 -1.36
C 0.26 0.07 -1.65
C 2.76 1.56 1.97
C -1.54 -0.85 -0.38
O -1.09 -0.43 -1.64
C 0.39 1.32 -0.84
H 3.05 0.96 2.83
N 1.80 0.82 1.17
C 2.28 -0.48 0.75
F -0.15 -2.75 -0.42
H 1.45 -1.15 0.55